Bonds broken and formed, calculated (gas phase, 298.15 K, bond dissociation enthalpies in kcal/mol, ±0.5 kcal/mol)

NNC1CCCC1 + C (methane) → CNC1CCCC1 + N (ammonia); broken N-N in NNC1CCCC1 65.6, C-H in C (methane) 104.7; formed N-C in CNC1CCCC1 82.0, N-H in N (ammonia) 107.2; ΔH 170.3 - 189.2 = -18.9 kcal/mol